Bond lengths and angles (calculated, isolated molecules, atoms numbered as in the SMILES, hydrogens last):

C[C@@H]1CCN(C(N)=O)C(=O)C1:

bond    length (Å)
C1-C2   1.519
C2-C3   1.516
C3-C4   1.511
C4-N5   1.476
N5-C6   1.431
C6-N7   1.344
C6=O8   1.215
N5-C9   1.379
C9=O10  1.223
C9-C11  1.514
C11-C2  1.518

angle       value (degrees)
C1-C2-C3    112.7
C1-C2-C11   111.1
C3-C2-C11   107.1
C2-C3-C4    110.5
C3-C4-N5    112.8
C4-N5-C6    112.7
C4-N5-C9    122.7
C6-N5-C9    124.2
N5-C6-N7    116.7
N5-C6-O8    119.1
N7-C6-O8    124.2
N5-C9-O10   123.4
N5-C9-C11   118.3
O10-C9-C11  118.2

C#Cc1ccccc1Br:

bond    length (Å)
C1#C2   1.206
C2-C3   1.427
C3:C4   1.401
C4:C5   1.386
C5:C6   1.391
C6:C7   1.389
C7:C8   1.389
C8-Br9  1.883
C8:C3   1.399

angle      value (degrees)
C1-C2-C3   178.5
C2-C3-C4   119.7
C2-C3-C8   122.1
C4-C3-C8   118.2
C3-C4-C5   121.0
C4-C5-C6   119.9
C5-C6-C7   120.1
C6-C7-C8   119.6
C7-C8-Br9  118.6
C7-C8-C3   121.2
Br9-C8-C3  120.2

NC[C@@H](O)/C=C/C(=O)CCO:

bond     length (Å)
N1-C2    1.464
C2-C3    1.521
C3-O4    1.415
C3-C5    1.496
C5=C6    1.336
C6-C7    1.477
C7=O8    1.221
C7-C9    1.513
C9-C10   1.519
C10-O11  1.413

angle       value (degrees)
N1-C2-C3    107.8
C2-C3-O4    109.9
C2-C3-C5    114.8
O4-C3-C5    106.9
C3-C5-C6    125.8
C5-C6-C7    124.1
C6-C7-O8    119.2
C6-C7-C9    119.9
O8-C7-C9    121.0
C7-C9-C10   112.0
C9-C10-O11  112.3

O=C(/C=C\CC1CC1)Cc1ccccc1:

bond     length (Å)
O1=C2    1.215
C2-C3    1.483
C3=C4    1.339
C4-C5    1.495
C5-C6    1.511
C6-C7    1.500
C7-C8    1.506
C2-C9    1.521
C9-C10   1.510
C10:C11  1.393
C11:C12  1.391
C12:C13  1.390
C13:C14  1.392
C14:C15  1.390
C8-C6    1.501
C15:C10  1.396

angle       value (degrees)
O1-C2-C3    123.3
O1-C2-C9    120.8
C3-C2-C9    115.8
C2-C3-C4    124.4
C3-C4-C5    127.0
C4-C5-C6    110.4
C5-C6-C7    119.1
C5-C6-C8    118.5
C7-C6-C8    60.2
C6-C7-C8    59.9
C7-C8-C6    59.9
C2-C9-C10   107.8
C9-C10-C11  121.3
C9-C10-C15  119.7